# Electron affinities of radicals, calculated (isolated molecules, 298.15 K, from a machine-learned potential, ±2 kJ/mol)

radical              anion                 electron affinity (kJ/mol)
O=C[CH]CCCc1ccccc1   O=C[CH-]CCCc1ccccc1   178
O=C[CH]CCc1ccco1     O=C[CH-]CCc1ccco1     185
O=C[CH]CCc1cccs1     O=C[CH-]CCc1cccs1     189
[O]CCCC=O            O=CCCC[O-]            211
[O]CCCCON=O          O=NOCCCC[O-]          218
O=C[CH]CCO           O=C[CH-]CCO           220
[O]CCCC[N+](=O)[O-]  O=[N+]([O-])CCCC[O-]  237
[O]P(=O)(O)CCCC=O    O=CCCCP(=O)([O-])O    423
[O]P(=O)(O)OCCCF     O=P([O-])(O)OCCCF     428
[O]S(=O)(=O)OCCCS    O=S(=O)([O-])OCCCS    485
[O]S(=O)(=O)OCCCCO   O=S(=O)([O-])OCCCCO   489